Isomers, computed (gas phase, 298.15 K)

**C10H20O (±0.2 kcal/mol)**

isomer                         relative enthalpy (kcal/mol)
CC[C@@H]1CO[C@H](C(C)(C)C)C1   0.0
CC[C@@H]1CO[C@@H](C(C)(C)C)C1  0.0

**C15H16N4O3 (±0.9 kcal/mol)**

isomer                                relative enthalpy (kcal/mol)
COc1ncc(CCc2cnnc3ccc(CCO)nc23)o1      0.0
CCOc1cnnc(/N=C/CC(=O)c2cccc(OC)n2)c1  11.5

**C3H4N2O3S (±0.19 kcal/mol)**

isomer                             relative enthalpy (kcal/mol)
O=C1N[C@@H](S)[C@@H]1[N+](=O)[O-]  0.0
O=C1N[C@@H](S)[C@H]1[N+](=O)[O-]   0.3

**C5H7NO3 (±0.19 kcal/mol)**

isomer                   relative enthalpy (kcal/mol)
N[C@@H](O)/C=C\C(=O)C=O  0.0
N[C@@H](O)/C=C/C(=O)C=O  0.3

**C6H12N2 (±0.4 kcal/mol)**

isomer               relative enthalpy (kcal/mol)
CC(C)[C@@](C)(N)C#N  0.0
CC/N=C/C=C/CN        24.7
NC/C=C/C=C/CN        28.2
CN(C)/C=C/C=C\N      29.3
NCC=C=CCCN           41.5
C#CCC[C@@H](N)CN     41.5

**C8H14O2 (±0.2 kcal/mol)**

isomer                     relative enthalpy (kcal/mol)
C=C[C@@H]1CC[C@@H](CO)OC1  0.0
C=C[C@@H]1CC[C@H](CO)OC1   1.2